## Interaction energies (computed, isolated molecules, molecules kept rigid in the shapes that they have in contact, zero with the same shapes far apart, from a machine-learned potential, ±0.4 kJ/mol)

### N=C/C=C/N and hydrogen fluoride, F, N···H

distance (Å)  interaction energy (kJ/mol)
1.26          -15
1.46          -55
1.66          -63
1.86          -59
2.06          -51
2.36          -38
2.66          -28
3.16          -17
3.66          -11
4.66          -5
5.66          -3
7.66          -1

### CC(=O)SCS and pyridine, c1ccncc1, S···C

distance (Å)  interaction energy (kJ/mol)
3.42          -14
3.62          -20
3.82          -22
4.02          -21
4.22          -19
4.52          -15
4.82          -11
5.32          -7
5.82          -4
6.82          -2
7.82          -1
9.82          0

### SCC1CCC1 and OC=O, S···H

distance (Å)  interaction energy (kJ/mol)
1.89          -14
2.09          -29
2.29          -33
2.49          -31
2.69          -27
2.99          -20
3.29          -15
3.79          -9
4.29          -6
5.29          -2
6.29          -1
8.29          0